Enthalpies of homolysis, calculated (isolated molecules, 298.15 K, machine-learned potential, ±1.9 kJ/mol)

**COc1ccsc1**

bond  radicals formed      enthalpy of homolysis (kJ/mol)
C-O   [CH3] + [O]c1ccsc1   256.9
C-O   C[O] + [c]1ccsc1     429.7
C-H   [CH2]Oc1ccsc1 + [H]  410.3
C-H   COc1[c]csc1 + [H]    488.3
C-H   COc1c[c]sc1 + [H]    492.0
C-H   COc1[c]scc1 + [H]    496.2

**O=C(O)N(CO)C(F)F**

bond  radicals formed             enthalpy of homolysis (kJ/mol)
C-O   O=[C]N(CO)C(F)F + [OH]      458.3
C-N   O=[C]O + OC[N]C(F)F         419.9
C-N   O=C(O)[N]C(F)F + [CH2]O     412.4
C-O   [CH2]N(C(=O)O)C(F)F + [OH]  393.5
C-N   O=C(O)[N]CO + F[CH]F        418.9
C-F   O=C(O)N([CH]F)CO + [F]      502.9
O-H   [O]C(=O)N(CO)C(F)F + [H]    466.4
C-H   O=C(O)N([CH]O)C(F)F + [H]   403.0
O-H   [O]CN(C(=O)O)C(F)F + [H]    449.9
C-H   O=C(O)N(CO)[C](F)F + [H]    437.2